## Torsional energies (calculated, gas phase, the rest relaxed at each angle, atoms numbered as in the SMILES, hydrogens last, from a machine-learned potential, ±0.4 kJ/mol)

### O/C=N/O

{"h5_o1_c2_n3_angle_degrees": -165, "energy_kj_per_mol": 18}
{"h5_o1_c2_n3_angle_degrees": -150, "energy_kj_per_mol": 19}
{"h5_o1_c2_n3_angle_degrees": -135, "energy_kj_per_mol": 22}
{"h5_o1_c2_n3_angle_degrees": -120, "energy_kj_per_mol": 26}
{"h5_o1_c2_n3_angle_degrees": -105, "energy_kj_per_mol": 28}
{"h5_o1_c2_n3_angle_degrees": -90, "energy_kj_per_mol": 29}
{"h5_o1_c2_n3_angle_degrees": -75, "energy_kj_per_mol": 26}
{"h5_o1_c2_n3_angle_degrees": -60, "energy_kj_per_mol": 21}
{"h5_o1_c2_n3_angle_degrees": -45, "energy_kj_per_mol": 14}
{"h5_o1_c2_n3_angle_degrees": -30, "energy_kj_per_mol": 7}
{"h5_o1_c2_n3_angle_degrees": -15, "energy_kj_per_mol": 2}
{"h5_o1_c2_n3_angle_degrees": 0, "energy_kj_per_mol": 0}
{"h5_o1_c2_n3_angle_degrees": 15, "energy_kj_per_mol": 2}
{"h5_o1_c2_n3_angle_degrees": 30, "energy_kj_per_mol": 7}
{"h5_o1_c2_n3_angle_degrees": 45, "energy_kj_per_mol": 14}
{"h5_o1_c2_n3_angle_degrees": 60, "energy_kj_per_mol": 21}
{"h5_o1_c2_n3_angle_degrees": 75, "energy_kj_per_mol": 26}
{"h5_o1_c2_n3_angle_degrees": 90, "energy_kj_per_mol": 29}
{"h5_o1_c2_n3_angle_degrees": 105, "energy_kj_per_mol": 28}
{"h5_o1_c2_n3_angle_degrees": 120, "energy_kj_per_mol": 26}
{"h5_o1_c2_n3_angle_degrees": 135, "energy_kj_per_mol": 22}
{"h5_o1_c2_n3_angle_degrees": 150, "energy_kj_per_mol": 19}
{"h5_o1_c2_n3_angle_degrees": 165, "energy_kj_per_mol": 18}
{"h5_o1_c2_n3_angle_degrees": 180, "energy_kj_per_mol": 17}

### ClCc1ccccn1

{"cl1_c2_c3_c4_angle_degrees": -165, "energy_kj_per_mol": 14}
{"cl1_c2_c3_c4_angle_degrees": -150, "energy_kj_per_mol": 12}
{"cl1_c2_c3_c4_angle_degrees": -135, "energy_kj_per_mol": 8}
{"cl1_c2_c3_c4_angle_degrees": -120, "energy_kj_per_mol": 5}
{"cl1_c2_c3_c4_angle_degrees": -105, "energy_kj_per_mol": 3}
{"cl1_c2_c3_c4_angle_degrees": -90, "energy_kj_per_mol": 2}
{"cl1_c2_c3_c4_angle_degrees": -75, "energy_kj_per_mol": 1}
{"cl1_c2_c3_c4_angle_degrees": -60, "energy_kj_per_mol": 1}
{"cl1_c2_c3_c4_angle_degrees": -45, "energy_kj_per_mol": 1}
{"cl1_c2_c3_c4_angle_degrees": -30, "energy_kj_per_mol": 0}
{"cl1_c2_c3_c4_angle_degrees": -15, "energy_kj_per_mol": 0}
{"cl1_c2_c3_c4_angle_degrees": 0, "energy_kj_per_mol": 0}
{"cl1_c2_c3_c4_angle_degrees": 15, "energy_kj_per_mol": 0}
{"cl1_c2_c3_c4_angle_degrees": 30, "energy_kj_per_mol": 0}
{"cl1_c2_c3_c4_angle_degrees": 45, "energy_kj_per_mol": 1}
{"cl1_c2_c3_c4_angle_degrees": 60, "energy_kj_per_mol": 1}
{"cl1_c2_c3_c4_angle_degrees": 75, "energy_kj_per_mol": 1}
{"cl1_c2_c3_c4_angle_degrees": 90, "energy_kj_per_mol": 2}
{"cl1_c2_c3_c4_angle_degrees": 105, "energy_kj_per_mol": 3}
{"cl1_c2_c3_c4_angle_degrees": 120, "energy_kj_per_mol": 5}
{"cl1_c2_c3_c4_angle_degrees": 135, "energy_kj_per_mol": 8}
{"cl1_c2_c3_c4_angle_degrees": 150, "energy_kj_per_mol": 12}
{"cl1_c2_c3_c4_angle_degrees": 165, "energy_kj_per_mol": 14}
{"cl1_c2_c3_c4_angle_degrees": 180, "energy_kj_per_mol": 15}

### COC(=O)O

{"c1_o2_c3_o4_angle_degrees": -165, "energy_kj_per_mol": 41}
{"c1_o2_c3_o4_angle_degrees": -150, "energy_kj_per_mol": 44}
{"c1_o2_c3_o4_angle_degrees": -135, "energy_kj_per_mol": 48}
{"c1_o2_c3_o4_angle_degrees": -120, "energy_kj_per_mol": 51}
{"c1_o2_c3_o4_angle_degrees": -105, "energy_kj_per_mol": 51}
{"c1_o2_c3_o4_angle_degrees": -90, "energy_kj_per_mol": 49}
{"c1_o2_c3_o4_angle_degrees": -75, "energy_kj_per_mol": 42}
{"c1_o2_c3_o4_angle_degrees": -60, "energy_kj_per_mol": 32}
{"c1_o2_c3_o4_angle_degrees": -45, "energy_kj_per_mol": 20}
{"c1_o2_c3_o4_angle_degrees": -30, "energy_kj_per_mol": 10}
{"c1_o2_c3_o4_angle_degrees": -15, "energy_kj_per_mol": 3}
{"c1_o2_c3_o4_angle_degrees": 0, "energy_kj_per_mol": 0}
{"c1_o2_c3_o4_angle_degrees": 15, "energy_kj_per_mol": 3}
{"c1_o2_c3_o4_angle_degrees": 30, "energy_kj_per_mol": 10}
{"c1_o2_c3_o4_angle_degrees": 45, "energy_kj_per_mol": 20}
{"c1_o2_c3_o4_angle_degrees": 60, "energy_kj_per_mol": 32}
{"c1_o2_c3_o4_angle_degrees": 75, "energy_kj_per_mol": 42}
{"c1_o2_c3_o4_angle_degrees": 90, "energy_kj_per_mol": 49}
{"c1_o2_c3_o4_angle_degrees": 105, "energy_kj_per_mol": 51}
{"c1_o2_c3_o4_angle_degrees": 120, "energy_kj_per_mol": 51}
{"c1_o2_c3_o4_angle_degrees": 135, "energy_kj_per_mol": 48}
{"c1_o2_c3_o4_angle_degrees": 150, "energy_kj_per_mol": 44}
{"c1_o2_c3_o4_angle_degrees": 165, "energy_kj_per_mol": 41}
{"c1_o2_c3_o4_angle_degrees": 180, "energy_kj_per_mol": 40}

### C[S@@](=O)N1CC1

{"c1_s2_n4_c5_angle_degrees": -165, "energy_kj_per_mol": 21}
{"c1_s2_n4_c5_angle_degrees": -150, "energy_kj_per_mol": 21}
{"c1_s2_n4_c5_angle_degrees": -135, "energy_kj_per_mol": 16}
{"c1_s2_n4_c5_angle_degrees": -120, "energy_kj_per_mol": 9}
{"c1_s2_n4_c5_angle_degrees": -105, "energy_kj_per_mol": 3}
{"c1_s2_n4_c5_angle_degrees": -90, "energy_kj_per_mol": 0}
{"c1_s2_n4_c5_angle_degrees": -75, "energy_kj_per_mol": 2}
{"c1_s2_n4_c5_angle_degrees": -60, "energy_kj_per_mol": 10}
{"c1_s2_n4_c5_angle_degrees": -45, "energy_kj_per_mol": 22}
{"c1_s2_n4_c5_angle_degrees": -30, "energy_kj_per_mol": 34}
{"c1_s2_n4_c5_angle_degrees": -15, "energy_kj_per_mol": 39}
{"c1_s2_n4_c5_angle_degrees": 0, "energy_kj_per_mol": 39}
{"c1_s2_n4_c5_angle_degrees": 15, "energy_kj_per_mol": 37}
{"c1_s2_n4_c5_angle_degrees": 30, "energy_kj_per_mol": 37}
{"c1_s2_n4_c5_angle_degrees": 45, "energy_kj_per_mol": 36}
{"c1_s2_n4_c5_angle_degrees": 60, "energy_kj_per_mol": 36}
{"c1_s2_n4_c5_angle_degrees": 75, "energy_kj_per_mol": 39}
{"c1_s2_n4_c5_angle_degrees": 90, "energy_kj_per_mol": 42}
{"c1_s2_n4_c5_angle_degrees": 105, "energy_kj_per_mol": 42}
{"c1_s2_n4_c5_angle_degrees": 120, "energy_kj_per_mol": 35}
{"c1_s2_n4_c5_angle_degrees": 135, "energy_kj_per_mol": 24}
{"c1_s2_n4_c5_angle_degrees": 150, "energy_kj_per_mol": 18}
{"c1_s2_n4_c5_angle_degrees": 165, "energy_kj_per_mol": 17}
{"c1_s2_n4_c5_angle_degrees": 180, "energy_kj_per_mol": 19}